**Computed reaction enthalpies from bond strengths (gas phase, 298.15 K, bond dissociation enthalpies in kJ/mol, from a machine-learned potential, ±2 kJ/mol)**

CC(=O)NN1CCC(C(C)(C)C)CC1=O + CCl → CC + CC(=O)NN1CCC(C(C)(C)Cl)CC1=O: ΔH -19.3 kJ/mol
  broken: C-C in CC(=O)NN1CCC(C(C)(C)C)CC1=O 360.2, C-Cl in CCl 349.7
  formed: C-C in CC 376.5, C-Cl in CC(=O)NN1CCC(C(C)(C)Cl)CC1=O 352.7

O=Cc1nc(C(=O)O)c[nH]1 + Br → O=Cc1nc(Br)c[nH]1 + O=CO: ΔH 65.7 kJ/mol
  broken: C-C in O=Cc1nc(C(=O)O)c[nH]1 466.4, Br-H in Br 364.7
  formed: C-Br in O=Cc1nc(Br)c[nH]1 353.8, C-H in O=CO 411.6

C#Cc1ccc(C)cc1 + OO → CO + C#Cc1ccc(O)cc1: ΔH -209.1 kJ/mol
  broken: C-C in C#Cc1ccc(C)cc1 433.6, O-O in OO 209.5
  formed: C-O in CO 384.1, C-O in C#Cc1ccc(O)cc1 468.1

N#CCC(=O)CC(=O)N=[N+]=[N-] + N → [N-]=[N+]=NC(=O)CC(=O)CN + C#N: ΔH 55.4 kJ/mol
  broken: C-C in N#CCC(=O)CC(=O)N=[N+]=[N-] 473.3, N-H in N 448.6
  formed: C-N in [N-]=[N+]=NC(=O)CC(=O)CN 338.2, C-H in C#N 528.3

C=CCN=CC=CC1CO1 + BrBr → C=CCN=CC=CBr + BrC1CO1: ΔH 1.4 kJ/mol
  broken: C-C in C=CCN=CC=CC1CO1 456.2, Br-Br in BrBr 192.5
  formed: C-Br in C=CCN=CC=CBr 336.7, C-Br in BrC1CO1 310.6